**Proton affinities (computed, gas phase, 298.15 K, ±0.5 kcal/mol)**

**C=C(C=Cc1ccncc1)c1ccncc1**

ion formed: atom | proton affinity (kcal/mol)
- C=C(C=Cc1cc[nH+]cc1)c1ccncc1: N | 228.6
- C=C(C=Cc1ccncc1)c1cc[nH+]cc1: N | 226.1

**NCNS(=O)(=O)CC(=O)O**

- [NH3+]CNS(=O)(=O)CC(=O)O: N | 221.0

**CP(C)(=O)CC(O)CBr**

- CP(C)(=[OH+])CC(O)CBr: O | 223.2

**CC#CC(O)C(=O)CO**

- CC#CC(O)C(=[OH+])CO: O | 197.5
- CC#CC([OH2+])C(=O)CO: O | 193.5
- CC#CC(O)C(=O)C[OH2+]: O | 191.4

**N#Cc1cocc1F**

- [NH+]#Cc1cocc1F: N | 187.4

**O=[N+]([O-])C1COC(OP(=O)(O)O)C1**

- O=[N+]([O-])C1COC(OP(O)(O)=[OH+])C1: O | 213.2
- O=[N+]([O-])C1COC([OH+]P(=O)(O)O)C1: O | 189.9
- O=[N+]([O-])C1COC(OP(=O)(O)[OH2+])C1: O | 184.1

**C=CC(=O)CC(=O)C(F)F**

- C=CC(=[OH+])CC(=O)C(F)F: O | 201.0

**COP(=O)(OC)OCCCO**

- COP(=[OH+])(OC)OCCCO: O | 222.0
- COP(=O)(OC)[OH+]CCCO: O | 200.0

**C=Cc1cccc(C(N)=O)c1**

- C=Cc1cccc(C(N)=[OH+])c1: O | 213.8

**CS(=O)NC(N)=O**

- CS(=O)NC(N)=[OH+]: O | 211.8
- CS(=[OH+])NC(N)=O: O | 210.6

**CSc1cc(N(C)C)ccn1**

- CSc1cc(N(C)C)cc[nH+]1: N | 239.5
- CSc1cc([NH+](C)C)ccn1: N | 217.9
- C[SH+]c1cc(N(C)C)ccn1: S | 208.2

**C=CC(Cl)C=O**

- C=CC(Cl)C=[OH+]: O | 184.5